## Computed conformers (gas phase, atoms numbered as in the SMILES, hydrogens last, ±0.1 kcal/mol)

### C#CCCC(=O)O/N=C\P(C)C

conformer	shape	ΔE (kcal/mol)
1	C2-C3-C4-C5 179°; C3-C4-C5-O6 -1°; C4-C5-O7-N8 1°; C5-O7-N8-C9 -179°; N8-C9-P10-C11 -62°	0.00
2	C2-C3-C4-C5 -180°; C3-C4-C5-O6 -2°; C4-C5-O7-N8 180°; C5-O7-N8-C9 -177°; N8-C9-P10-C11 -65°	0.64
3	C2-C3-C4-C5 180°; C3-C4-C5-O6 2°; C4-C5-O7-N8 -180°; C5-O7-N8-C9 179°; N8-C9-P10-C11 63°	0.67
4	C2-C3-C4-C5 -67°; C3-C4-C5-O6 -51°; C4-C5-O7-N8 175°; C5-O7-N8-C9 166°; N8-C9-P10-C11 -65°	0.84
5	C2-C3-C4-C5 -72°; C3-C4-C5-O6 -10°; C4-C5-O7-N8 4°; C5-O7-N8-C9 -178°; N8-C9-P10-C11 -62°	0.99

### C#CCCC(=O)O/N=C/[S@](C)=O

conformer	shape	ΔE (kcal/mol)
1	C2-C3-C4-C5 179°; C3-C4-C5-O6 -1°; C4-C5-O7-N8 179°; C5-O7-N8-C9 -179°; N8-C9-S10-C11 -26°	0.00
2	C2-C3-C4-C5 -70°; C3-C4-C5-O6 -30°; C4-C5-O7-N8 175°; C5-O7-N8-C9 176°; N8-C9-S10-C11 -24°	0.48
3	C2-C3-C4-C5 179°; C3-C4-C5-O6 1°; C4-C5-O7-N8 -2°; C5-O7-N8-C9 178°; N8-C9-S10-C11 -113°	0.73
4	C2-C3-C4-C5 179°; C3-C4-C5-O6 -1°; C4-C5-O7-N8 0°; C5-O7-N8-C9 -178°; N8-C9-S10-C11 -23°	1.07